Computed reaction enthalpies from bond strengths (isolated molecules, 298.15 K, bond dissociation enthalpies in kJ/mol, ±2 kJ/mol)

NC(=O)C1CCCCC1O + N → NN + O=CC1CCCCC1O: ΔH 216.2 kJ/mol
  broken: N-C in NC(=O)C1CCCCC1O 416.9, N-H in N 448.6
  formed: N-N in NN 273.5, C-H in O=CC1CCCCC1O 375.8